# Enthalpies of homolysis, computed (isolated molecules, 298.15 K, some bonds left out, from a machine-learned potential, ±2 kJ/mol)

## C#CCC1CC(=O)N1

{"bond": "C-C", "radicals_formed": "C#C[CH2] + O=C1C[CH]N1", "enthalpy_of_homolysis_kj_per_mol": 329.1}
{"bond": "C-H", "radicals_formed": "C#C[CH]C1CC(=O)N1 + hydrogen atom ([H])", "enthalpy_of_homolysis_kj_per_mol": 374.5}
{"bond": "C-H", "radicals_formed": "C#CC[C]1CC(=O)N1 + hydrogen atom ([H])", "enthalpy_of_homolysis_kj_per_mol": 410.3}
{"bond": "C-H", "radicals_formed": "C#CCC1[CH]C(=O)N1 + hydrogen atom ([H])", "enthalpy_of_homolysis_kj_per_mol": 424.8}
{"bond": "N-H", "radicals_formed": "C#CCC1CC(=O)[N]1 + hydrogen atom ([H])", "enthalpy_of_homolysis_kj_per_mol": 457.1}
{"bond": "C-C", "radicals_formed": "[C]#C + [CH2]C1CC(=O)N1", "enthalpy_of_homolysis_kj_per_mol": 522.8}
{"bond": "C-H", "radicals_formed": "[C]#CCC1CC(=O)N1 + hydrogen atom ([H])", "enthalpy_of_homolysis_kj_per_mol": 558.5}

## C=C(C)C1NC(=O)C1N

{"bond": "C-H", "radicals_formed": "C=C(C)[C]1NC(=O)C1N + hydrogen atom ([H])", "enthalpy_of_homolysis_kj_per_mol": 357.5}
{"bond": "C-N", "radicals_formed": "C=C(C)C1[CH]C(=O)N1 + amino radical ([NH2])", "enthalpy_of_homolysis_kj_per_mol": 370.6}
{"bond": "C-H", "radicals_formed": "C=C(C)C1NC(=O)[C]1N + hydrogen atom ([H])", "enthalpy_of_homolysis_kj_per_mol": 371.8}
{"bond": "C-H", "radicals_formed": "[CH2]C(=C)C1NC(=O)C1N + hydrogen atom ([H])", "enthalpy_of_homolysis_kj_per_mol": 374.7}
{"bond": "C-C", "radicals_formed": "C=[C]C + NC1[CH]NC1=O", "enthalpy_of_homolysis_kj_per_mol": 415.3}
{"bond": "N-H", "radicals_formed": "C=C(C)C1NC(=O)C1[NH] + hydrogen atom ([H])", "enthalpy_of_homolysis_kj_per_mol": 417.4}
{"bond": "C-C", "radicals_formed": "C=[C]C1NC(=O)C1N + methyl radical ([CH3])", "enthalpy_of_homolysis_kj_per_mol": 426.4}
{"bond": "C-H", "radicals_formed": "[CH]=C(C)C1NC(=O)C1N + hydrogen atom ([H])", "enthalpy_of_homolysis_kj_per_mol": 470.6}

## C=CC1C(=O)NC1C#N

{"bond": "C-H", "radicals_formed": "C=C[C]1C(=O)NC1C#N + hydrogen atom ([H])", "enthalpy_of_homolysis_kj_per_mol": 358.3}
{"bond": "C-H", "radicals_formed": "C=CC1[C](C#N)NC1=O + hydrogen atom ([H])", "enthalpy_of_homolysis_kj_per_mol": 373.2}
{"bond": "C-C", "radicals_formed": "vinyl radical ([CH]=C) + N#CC1[CH]C(=O)N1", "enthalpy_of_homolysis_kj_per_mol": 430.0}
{"bond": "C-H", "radicals_formed": "C=[C]C1C(=O)NC1C#N + hydrogen atom ([H])", "enthalpy_of_homolysis_kj_per_mol": 451.4}
{"bond": "N-H", "radicals_formed": "C=CC1C(=O)[N]C1C#N + hydrogen atom ([H])", "enthalpy_of_homolysis_kj_per_mol": 461.9}
{"bond": "C-H", "radicals_formed": "[CH]=CC1C(=O)NC1C#N + hydrogen atom ([H])", "enthalpy_of_homolysis_kj_per_mol": 468.3}
{"bond": "C-C", "radicals_formed": "C=CC1[CH]NC1=O + [C]#N", "enthalpy_of_homolysis_kj_per_mol": 481.4}

## C=CC1CC(=O)N1

{"bond": "C-H", "radicals_formed": "C=C[C]1CC(=O)N1 + hydrogen atom ([H])", "enthalpy_of_homolysis_kj_per_mol": 347.1}
{"bond": "C-C", "radicals_formed": "vinyl radical ([CH]=C) + O=C1C[CH]N1", "enthalpy_of_homolysis_kj_per_mol": 419.4}
{"bond": "C-H", "radicals_formed": "C=CC1[CH]C(=O)N1 + hydrogen atom ([H])", "enthalpy_of_homolysis_kj_per_mol": 423.8}
{"bond": "C-H", "radicals_formed": "C=[C]C1CC(=O)N1 + hydrogen atom ([H])", "enthalpy_of_homolysis_kj_per_mol": 458.1}
{"bond": "N-H", "radicals_formed": "C=CC1CC(=O)[N]1 + hydrogen atom ([H])", "enthalpy_of_homolysis_kj_per_mol": 459.0}
{"bond": "C-H", "radicals_formed": "[CH]=CC1CC(=O)N1 + hydrogen atom ([H])", "enthalpy_of_homolysis_kj_per_mol": 466.6}

## C=CCC1CC(=O)N1

{"bond": "C-C", "radicals_formed": "allyl radical ([CH2]C=C) + O=C1C[CH]N1", "enthalpy_of_homolysis_kj_per_mol": 315.5}
{"bond": "C-H", "radicals_formed": "C=C[CH]C1CC(=O)N1 + hydrogen atom ([H])", "enthalpy_of_homolysis_kj_per_mol": 362.2}
{"bond": "C-H", "radicals_formed": "C=CC[C]1CC(=O)N1 + hydrogen atom ([H])", "enthalpy_of_homolysis_kj_per_mol": 406.9}
{"bond": "C-C", "radicals_formed": "vinyl radical ([CH]=C) + [CH2]C1CC(=O)N1", "enthalpy_of_homolysis_kj_per_mol": 421.4}
{"bond": "C-H", "radicals_formed": "C=CCC1[CH]C(=O)N1 + hydrogen atom ([H])", "enthalpy_of_homolysis_kj_per_mol": 423.9}
{"bond": "C-H", "radicals_formed": "C=[C]CC1CC(=O)N1 + hydrogen atom ([H])", "enthalpy_of_homolysis_kj_per_mol": 452.4}
{"bond": "N-H", "radicals_formed": "C=CCC1CC(=O)[N]1 + hydrogen atom ([H])", "enthalpy_of_homolysis_kj_per_mol": 455.7}
{"bond": "C-H", "radicals_formed": "[CH]=CCC1CC(=O)N1 + hydrogen atom ([H])", "enthalpy_of_homolysis_kj_per_mol": 464.8}

## C=CCC1NC(=O)C1N

{"bond": "C-C", "radicals_formed": "allyl radical ([CH2]C=C) + NC1[CH]NC1=O", "enthalpy_of_homolysis_kj_per_mol": 315.4}
{"bond": "C-H", "radicals_formed": "C=C[CH]C1NC(=O)C1N + hydrogen atom ([H])", "enthalpy_of_homolysis_kj_per_mol": 358.7}
{"bond": "C-N", "radicals_formed": "C=CCC1[CH]C(=O)N1 + amino radical ([NH2])", "enthalpy_of_homolysis_kj_per_mol": 366.4}
{"bond": "C-H", "radicals_formed": "C=CCC1NC(=O)[C]1N + hydrogen atom ([H])", "enthalpy_of_homolysis_kj_per_mol": 371.2}
{"bond": "C-H", "radicals_formed": "C=CC[C]1NC(=O)C1N + hydrogen atom ([H])", "enthalpy_of_homolysis_kj_per_mol": 405.4}
{"bond": "N-H", "radicals_formed": "C=CCC1NC(=O)C1[NH] + hydrogen atom ([H])", "enthalpy_of_homolysis_kj_per_mol": 416.9}
{"bond": "C-C", "radicals_formed": "vinyl radical ([CH]=C) + [CH2]C1NC(=O)C1N", "enthalpy_of_homolysis_kj_per_mol": 419.4}
{"bond": "C-H", "radicals_formed": "C=[C]CC1NC(=O)C1N + hydrogen atom ([H])", "enthalpy_of_homolysis_kj_per_mol": 452.2}
{"bond": "C-H", "radicals_formed": "[CH]=CCC1NC(=O)C1N + hydrogen atom ([H])", "enthalpy_of_homolysis_kj_per_mol": 466.0}